Calculated reaction thermochemistry (gas phase, 298.15 K, from a machine-learned potential, ±0.03 eV)

reaction	reaction enthalpy (eV)	Gibbs energy of reaction (eV)	log10 K
CCOC(=S)CS + O=CO (formic acid) → O=C(O)COC(=S)CS + C (methane)	-0.198	-0.105	1.8
O=C(O)COC(=S)C(S)Cl + Cl (hydrogen chloride) → O=C(O)COC(=S)CS + ClCl (chlorine)	1.039	0.998	-16.9
CC(=S)OCC(=O)O + CS (methanethiol) → O=C(O)COC(=S)CS + C (methane)	-0.078	0.024	-0.4
CNC(=O)COC(=S)CS + O (water) → O=C(O)COC(=S)CS + CN (methylamine)	0.417	0.382	-6.5